## Computed reaction enthalpies from bond strengths (gas phase, 298.15 K, bond dissociation enthalpies in kcal/mol, machine-learned potential, ±0.5 kcal/mol)

OC1CCNC2CCC2C1 + chlorine (ClCl) → OC1CCNC2C(Cl)CC2C1 + hydrogen chloride (Cl): ΔH -32.3 kcal/mol
  broken: C-H in OC1CCNC2CCC2C1 99.7, Cl-Cl in chlorine (ClCl) 57.8
  formed: C-Cl in OC1CCNC2C(Cl)CC2C1 86.8, H-Cl in hydrogen chloride (Cl) 103.0